## Electron affinities of radicals, calculated (gas phase, 298.15 K, machine-learned potential, ±0.5 kcal/mol)

radical	anion	electron affinity (kcal/mol)
CN(C)[CH]C(=O)c1nnn(C)n1	CN(C)[CH-]C(=O)c1nnn(C)n1	32.4
[CH2]C(=O)c1cccc(C(=O)OC)c1	[CH2-]C(=O)c1cccc(C(=O)OC)c1	51.7
C=CCOC=CB([O])O	C=CCOC=CB([O-])O	72.1